Enthalpies of isomers of C11H15N3OSi, computed (isolated molecules, 298.15 K, ±3 kJ/mol)

| isomer | relative enthalpy (kJ/mol) |
| --- | --- |
| C[Si](C)(C)NC(=O)Nc1ccc(C#N)cc1 | 0.0 |
| C=CC[Si](C)(C)c1nc2cc(N)ncc2o1 | 203.2 |
| C[Si](C)(C)c1cc(Cc2nccnn2)co1 | 321.7 |